## Bonds broken and formed, computed (isolated molecules, 298.15 K, bond dissociation enthalpies in kJ/mol, ±2 kJ/mol)

C#CCCC=C=CC(C)C + [H][H] → C#CCC + C=C=CC(C)C: ΔH -32 kJ/mol
  broken: C-C in C#CCCC=C=CC(C)C 338, H-H in [H][H] 435
  formed: C-H in C#CCC 428, C-H in C=C=CC(C)C 377

FCCCF + BrBr → FCCBr + FCBr: ΔH -4 kJ/mol
  broken: C-C in FCCCF 389, Br-Br in BrBr 192
  formed: C-Br in FCCBr 293, C-Br in FCBr 292